Isomers (computed, isolated molecules, 298.15 K, machine-learned potential, ±0.02 eV)

**C3H6N2O2S**

isomer	relative enthalpy (eV)
CC(=O)NC(=O)NS	0.203
CSC(=N)C[N+](=O)[O-]	3.933
CS(=O)(=O)CN=C=N	2.021
CC(=O)ONC(N)=S	1.759
CS(=O)(=O)CC=[N+]=[N-]	2.947
C/N=C(/CS)[N+](=O)[O-]	4.322
O=[N+]([O-])[C@H]1CNCS1	3.765
CC(=O)NC(=S)NO	1.646
N#CCCS(N)(=O)=O	1.204
O=[N+]([O-])[C@H]1CCSN1	4.047
NC(=S)NCC(=O)O	0.000
O=C(NS)N[C@H]1CO1	1.889

**C8H16S2**

isomer	relative enthalpy (eV)
CSCC[C@H](S)CC1CC1	0.722
C=C(C)CSSCC(C)C	0.000

**C7H12O3**

isomer	relative enthalpy (eV)
C#CC(COC)(OC)OC	0.251
CC(=O)OOCC1CCC1	0.000